## Bonds broken and formed, computed (isolated molecules, 298.15 K, bond dissociation enthalpies in kJ/mol, from a machine-learned potential, ±2 kJ/mol)

CN=C(CC(C)C)OC + water (O) -> CN=C(CC(C)(C)O)OC + hydrogen ([H][H])
Broken: C-H in CN=C(CC(C)C)OC 406.1, O-H in water (O) 496.4
Formed: C-O in CN=C(CC(C)(C)O)OC 407.6, H-H in hydrogen ([H][H]) 435.4
ΔH = 902.5 - 843.0 = 59.5 kJ/mol